Conformers, computed (isolated molecules, atoms numbered as in the SMILES, hydrogens last, machine-learned potential, ±0.4 kJ/mol):

CNc1c(C(=O)[C@@H](N)O)nc2scnc2c1C(F)(F)F:

| conformer | shape | relative energy (kJ/mol) |
| --- | --- | --- |
| 1 | C1-N2-C3-C4 -148°; C3-C4-C5-O6 6°; C4-C5-C7-N8 86°; C5-C7-N8-H26 -176°; C5-C7-O9-H28 -33°; hydrogen bond N2-H···O6 1.81 Å; hydrogen bond O9-H···O6 2.12 Å | 0.0 |
| 2 | C1-N2-C3-C4 148°; C3-C4-C5-O6 1°; C4-C5-C7-N8 73°; C5-C7-N8-H26 -80°; C5-C7-O9-H28 -27°; hydrogen bond N2-H···O6 1.81 Å; hydrogen bond O9-H···O6 2.06 Å | 1.9 |
| 3 | C1-N2-C3-C4 126°; C3-C4-C5-O6 11°; C4-C5-C7-N8 82°; C5-C7-N8-H26 68°; C5-C7-O9-H28 -30°; hydrogen bond N2-H···O6 1.85 Å; hydrogen bond O9-H···O6 2.11 Å | 5.1 |
| 4 | C1-N2-C3-C4 148°; C3-C4-C5-O6 0°; C4-C5-C7-N8 74°; C5-C7-N8-H26 -67°; C5-C7-O9-H28 -18°; hydrogen bond N2-H···O6 1.81 Å; hydrogen bond O9-H···O6 2.00 Å | 6.2 |

CNc1c(C(=O)COC(F)(F)F)ccn1/C(=N/OC(=O)OC)NN:

| conformer | shape | relative energy (kJ/mol) |
| --- | --- | --- |
| 1 | C1-N2-C3-C4 -120°; C3-C4-C5-O6 -2°; C4-C5-C7-O8 36°; C5-C7-O8-C9 84°; C7-O8-C9-F10 65°; hydrogen bond N2-H···O6 2.00 Å | 0.0 |
| 2 | C1-N2-C3-C4 119°; C3-C4-C5-O6 6°; C4-C5-C7-O8 -180°; C5-C7-O8-C9 -96°; C7-O8-C9-F10 173°; hydrogen bond N2-H···O6 2.05 Å | 1.4 |
| 3 | C1-N2-C3-C4 117°; C3-C4-C5-O6 5°; C4-C5-C7-O8 -178°; C5-C7-O8-C9 -97°; C7-O8-C9-F10 -68°; hydrogen bond N2-H···O6 2.05 Å | 17.6 |
| 4 | C1-N2-C3-C4 117°; C3-C4-C5-O6 5°; C4-C5-C7-O8 -180°; C5-C7-O8-C9 178°; C7-O8-C9-F10 180°; hydrogen bond N2-H···O6 2.05 Å | 23.3 |
| 5 | C1-N2-C3-C4 78°; C3-C4-C5-O6 -162°; C4-C5-C7-O8 55°; C5-C7-O8-C9 -176°; C7-O8-C9-F10 178° | 24.8 |

CNc1c(C(=O)COC(F)(F)F)ccn1/C(=N\OC(=O)OC)NN:

| conformer | shape | relative energy (kJ/mol) |
| --- | --- | --- |
| 1 | C1-N2-C3-C4 -124°; C3-C4-C5-O6 -4°; C4-C5-C7-O8 -180°; C5-C7-O8-C9 -96°; C7-O8-C9-F10 52°; hydrogen bond N2-H···O6 2.04 Å | 0.0 |
| 2 | C1-N2-C3-C4 125°; C3-C4-C5-O6 6°; C4-C5-C7-O8 -179°; C5-C7-O8-C9 -96°; C7-O8-C9-F10 52°; hydrogen bond N2-H···O6 2.04 Å | 3.8 |
| 3 | C1-N2-C3-C4 -124°; C3-C4-C5-O6 -6°; C4-C5-C7-O8 -180°; C5-C7-O8-C9 -96°; C7-O8-C9-F10 -68°; hydrogen bond N2-H···O6 2.04 Å | 3.9 |
| 4 | C1-N2-C3-C4 123°; C3-C4-C5-O6 6°; C4-C5-C7-O8 -179°; C5-C7-O8-C9 180°; C7-O8-C9-F10 60°; hydrogen bond N2-H···O6 2.05 Å | 3.9 |

CNc1c(C(=O)O)[nH]c(OC)c1F:

| conformer | shape | relative energy (kJ/mol) |
| --- | --- | --- |
| 1 | C1-N2-C3-C4 -149°; C3-C4-C5-O6 -2°; C4-C5-O7-H18 -180°; N8-C9-O10-C11 178°; hydrogen bond N2-H···O6 2.17 Å | 0.0 |
| 2 | C1-N2-C3-C4 -145°; C3-C4-C5-O6 178°; C4-C5-O7-H18 179°; N8-C9-O10-C11 177° | 2.7 |
| 3 | C1-N2-C3-C4 113°; C3-C4-C5-O6 -180°; C4-C5-O7-H18 1°; N8-C9-O10-C11 173° | 7.5 |
| 4 | C1-N2-C3-C4 151°; C3-C4-C5-O6 2°; C4-C5-O7-H18 180°; N8-C9-O10-C11 0°; hydrogen bond N2-H···O6 2.18 Å | 7.8 |
| 5 | C1-N2-C3-C4 57°; C3-C4-C5-O6 175°; C4-C5-O7-H18 178°; N8-C9-O10-C11 -179° | 15.0 |